Computed bond dissociation enthalpies of NC(=O)CC(=O)Cl (gas phase, 298.15 K, from a machine-learned potential, ±0.4 kcal/mol)

| bond | radicals formed | bond dissociation enthalpy (kcal/mol) |
| --- | --- | --- |
| C-N | amino radical ([NH2]) + O=[C]CC(=O)Cl | 101.5 |
| C-C | N[C]=O + [CH2]C(=O)Cl | 81.6 |
| C-C | [CH2]C(N)=O + O=[C]Cl | 82.2 |
| C-Cl | NC(=O)C[C]=O + chlorine atom ([Cl]) | 83.7 |
| N-H | [NH]C(=O)CC(=O)Cl + hydrogen atom ([H]) | 114.3 |
| C-H | NC(=O)[CH]C(=O)Cl + hydrogen atom ([H]) | 92.4 |